# Computed deprotonation enthalpies (isolated molecules, 298.15 K, ±2 kJ/mol)

## CC(=O)NCC=CC(=O)CS

ion formed               atom  deprotonation enthalpy (kJ/mol)
CC(=O)NCC=CC(=O)C[S-]    S     1401.6
CC(=O)NCC=CC(=O)[CH-]S   C     1421.8
CC(=O)[N-]CC=CC(=O)CS    N     1455.5
[CH2-]C(=O)NCC=CC(=O)CS  C     1534.1

## CC(=O)OCC(=O)C=CCBr

ion formed                atom  deprotonation enthalpy (kJ/mol)
CC(=O)O[CH-]C(=O)C=CCBr   C     1457.0
[CH2-]C(=O)OCC(=O)C=CCBr  C     1498.1